Calculated conformers (isolated molecules, atoms numbered as in the SMILES, hydrogens last, from a machine-learned potential, ±0.1 kcal/mol)

CC(=O)[C@@](C)(c1ccc(S(C)(=O)=O)c(C(F)(F)F)c1)S(N)(=O)=O

conformer: shape, relative energy (kcal/mol)
1: C1-C2-C4-C5 84°; C2-C4-C6-C7 -131°; C8-C9-S10-C11 99°; C9-C14-C15-F16 46°; C2-C4-S20-N21 -172°, 0.00
2: C1-C2-C4-C5 -63°; C2-C4-C6-C7 -142°; C8-C9-S10-C11 98°; C9-C14-C15-F16 47°; C2-C4-S20-N21 57°, 0.17
3: C1-C2-C4-C5 84°; C2-C4-C6-C7 47°; C8-C9-S10-C11 98°; C9-C14-C15-F16 47°; C2-C4-S20-N21 -174°, 0.54
4: C1-C2-C4-C5 176°; C2-C4-C6-C7 -30°; C8-C9-S10-C11 100°; C9-C14-C15-F16 166°; C2-C4-S20-N21 47°, 1.41

CC(=O)[C@@](C)(n1cncn1)[C@@]1(CO)OCC[C@H]1O

1: C1-C2-C4-C5 -80°; C2-C4-N6-C7 52°; C2-C4-C11-C12 -158°; C4-C11-C12-O13 -58°; C11-C12-O13-H29 85°; hydrogen bond O13-H···N10 2.16 Å; hydrogen bond O18-H···O3 1.83 Å, 0.00
2: C1-C2-C4-C5 -34°; C2-C4-N6-C7 -171°; C2-C4-C11-C12 73°; C4-C11-C12-O13 -44°; C11-C12-O13-H29 -58°; hydrogen bond O13-H···O3 2.28 Å; hydrogen bond O18-H···O3 2.15 Å, 0.34
3: C1-C2-C4-C5 -43°; C2-C4-N6-C7 -169°; C2-C4-C11-C12 68°; C4-C11-C12-O13 82°; C11-C12-O13-H29 38°; hydrogen bond O13-H···O14 2.06 Å; hydrogen bond O18-H···N10 2.28 Å, 0.71
4: C1-C2-C4-C5 -88°; C2-C4-N6-C7 -133°; C2-C4-C11-C12 -156°; C4-C11-C12-O13 -60°; C11-C12-O13-H29 175°; hydrogen bond O18-H···O3 1.79 Å, 2.50
5: C1-C2-C4-C5 -21°; C2-C4-N6-C7 -177°; C2-C4-C11-C12 74°; C4-C11-C12-O13 -47°; C11-C12-O13-H29 -174°; hydrogen bond O18-H···O3 1.97 Å, 2.75

CC(=O)[C@@](C)(n1cncn1)[C@]1(CO)OCC[C@@H]1O

1: C1-C2-C4-C5 73°; C2-C4-N6-C7 -107°; C2-C4-C11-C12 -178°; C4-C11-C12-O13 -78°; C11-C12-O13-H29 -42°; hydrogen bond O13-H···O14 2.13 Å; hydrogen bond O18-H···N10 2.01 Å, 0.00
2: C1-C2-C4-C5 -57°; C2-C4-N6-C7 -155°; C2-C4-C11-C12 -58°; C4-C11-C12-O13 -167°; C11-C12-O13-H29 69°; hydrogen bond O18-H···O3 2.00 Å, 2.52
3: C1-C2-C4-C5 72°; C2-C4-N6-C7 -103°; C2-C4-C11-C12 -178°; C4-C11-C12-O13 176°; C11-C12-O13-H29 174°; hydrogen bond O18-H···N10 2.01 Å, 2.81
4: C1-C2-C4-C5 -106°; C2-C4-N6-C7 -109°; C2-C4-C11-C12 -170°; C4-C11-C12-O13 -73°; C11-C12-O13-H29 -47°; hydrogen bond O13-H···O14 2.15 Å; hydrogen bond O18-H···O3 2.27 Å, 4.27
5: C1-C2-C4-C5 72°; C2-C4-N6-C7 41°; C2-C4-C11-C12 175°; C4-C11-C12-O13 78°; C11-C12-O13-H29 -80°; hydrogen bond O13-H···N10 2.03 Å, 4.58